**Molecules in contact (calculated, gas phase, best geometry found, against the relaxed molecules far apart, ±0.4 kJ/mol)**

| pair | binding energy (kJ/mol) | closest contact |
| --- | --- | --- |
| CC[C@@H](Br)OC with C#C | 12.7 | H···H 2.66 Å |
| N[C@@H](O)CCCl with COC | 19.2 | H···O 2.10 Å |
| C[C@@H](F)C(N)=O with COC=O | 20.9 | O···H 2.31 Å |
| CCP(C)C with Br | 21.5 | P···H 2.29 Å |
| O=C1C[C@@H]1[SiH3] with Cc1ccccc1 | 24.8 | O···H 2.62 Å |
| [SiH3]c1cnco1 with Cl | 31.0 | N···H 1.85 Å |
| CNC with c1cc[nH]c1 | 33.9 | N···H 1.96 Å |
| CN(C)C with c1cc[nH]c1 | 34.0 | N···H 1.95 Å |
| OO with OO | 37.2 | H···O 1.91 Å |
| O with CS(C)=O | 41.0 | H···O 1.84 Å |
| N/C=C/CF with O=c1cc[nH]c(=O)[nH]1 | 51.9 | H···O 2.08 Å |
| [Br-] with NN | 59.6 | Br···H 2.63 Å |